Computed isomers of C12H15FO (gas phase, 298.15 K, machine-learned potential, ±0.6 kcal/mol):

isomer: ΔH relative to the lowest isomer listed (kcal/mol)
- C#C[C@@H]1C[C@@H](C#C)C[C@H](F)[C@@H](OC)C1: 95.1
- CC(=O)c1cccc(C(C)(C)C)c1F: 0.0